**Computed bond strengths (isolated molecules, 298.15 K, some bonds left out, machine-learned potential, ±0.6 kcal/mol)**

**O=C1NC(CF)C1c1ccc(Cl)cc1**

| bond | radicals formed | bond dissociation enthalpy (kcal/mol) |
| --- | --- | --- |
| C-H | O=C1NC(CF)[C]1c1ccc(Cl)cc1 + [H] | 86.2 |
| C-C | O=C1N[CH]C1c1ccc(Cl)cc1 + [CH2]F | 91.0 |
| C-H | O=C1N[C](CF)C1c1ccc(Cl)cc1 + [H] | 96.9 |
| C-Cl | O=C1NC(CF)C1c1cc[c]cc1 + [Cl] | 97.0 |
| C-H | O=C1NC([CH]F)C1c1ccc(Cl)cc1 + [H] | 99.7 |
| C-C | O=C1[CH]C(CF)N1 + Clc1cc[c]cc1 | 104.6 |
| N-H | O=C1[N]C(CF)C1c1ccc(Cl)cc1 + [H] | 109.1 |
| C-F | [CH2]C1NC(=O)C1c1ccc(Cl)cc1 + [F] | 111.2 |
| C-H | O=C1NC(CF)C1c1[c]cc(Cl)cc1 + [H] | 112.4 |
| C-H | O=C1NC(CF)C1c1c[c]c(Cl)cc1 + [H] | 114.6 |

**CCCC=CN(C)C**

| bond | radicals formed | bond dissociation enthalpy (kcal/mol) |
| --- | --- | --- |
| C-N | CCCC=C[N]C + [CH3] | 67.0 |
| C-C | [CH2]C + [CH2]C=CN(C)C | 72.1 |
| C-H | CC[CH]C=CN(C)C + [H] | 83.6 |
| C-C | [CH3] + [CH2]CC=CN(C)C | 89.5 |
| C-H | [CH2]N(C)C=CCCC + [H] | 90.8 |
| C-N | [CH]=CCCC + C[N]C | 94.9 |
| C-H | C[CH]CC=CN(C)C + [H] | 98.8 |
| C-C | [CH2]CC + [CH]=CN(C)C | 100.9 |
| C-H | [CH2]CCC=CN(C)C + [H] | 101.3 |
| C-H | CCCC=[C]N(C)C + [H] | 106.4 |
| C-H | CCC[C]=CN(C)C + [H] | 109.5 |

**O=CC(NC(=O)c1ccccc1)c1ccccc1**

| bond | radicals formed | bond dissociation enthalpy (kcal/mol) |
| --- | --- | --- |
| C-C | [CH]=O + O=C(N[CH]c1ccccc1)c1ccccc1 | 66.6 |
| C-H | O=C[C](NC(=O)c1ccccc1)c1ccccc1 + [H] | 78.2 |
| C-N | O=C[CH]c1ccccc1 + [NH]C(=O)c1ccccc1 | 78.3 |
| C-C | O=C[CH]NC(=O)c1ccccc1 + [c]1ccccc1 | 82.3 |
| C-H | O=[C]C(NC(=O)c1ccccc1)c1ccccc1 + [H] | 92.4 |
| C-N | [NH]C(C=O)c1ccccc1 + O=[C]c1ccccc1 | 98.1 |
| C-C | O=[C]NC(C=O)c1ccccc1 + [c]1ccccc1 | 102.2 |
| N-H | O=CC([N]C(=O)c1ccccc1)c1ccccc1 + [H] | 109.9 |
| C-H | O=CC(NC(=O)c1[c]cccc1)c1ccccc1 + [H] | 111.1 |
| C-H | O=CC(NC(=O)c1ccccc1)c1[c]cccc1 + [H] | 112.6 |
| C-H | O=CC(NC(=O)c1ccccc1)c1c[c]ccc1 + [H] | 112.8 |
| C-H | O=CC(NC(=O)c1cc[c]cc1)c1ccccc1 + [H] | 112.8 |
| C-H | O=CC(NC(=O)c1c[c]ccc1)c1ccccc1 + [H] | 112.8 |
| C-H | O=CC(NC(=O)c1ccccc1)c1cc[c]cc1 + [H] | 112.9 |

**CC(C)(C)C1(Oc2nnon2)CC(C(N)=O)CCC1CCO**

| bond | radicals formed | bond dissociation enthalpy (kcal/mol) |
| --- | --- | --- |
| C-C | C[C](C)C + NC(=O)C1CCC(CCO)[C](Oc2nnon2)C1 | 76.6 |
| C-C | [CH3] + C[C](C)C1(Oc2nnon2)CC(C(N)=O)CCC1CCO | 80.6 |
| C-C | CC(C)(C)C1(Oc2nnon2)[CH]CCC(C(N)=O)C1 + [CH2]CO | 81.5 |
| C-C | [CH2]C1CCC(C(N)=O)CC1(Oc1nnon1)C(C)(C)C + [CH2]O | 83.2 |
| C-C | CC(C)(C)C1(Oc2nnon2)C[CH]CCC1CCO + N[C]=O | 85.8 |
| C-H | CC(C)(C)C1(Oc2nnon2)C[C](C(N)=O)CCC1CCO + [H] | 92.7 |
| C-O | [CH2]CC1CCC(C(N)=O)CC1(Oc1nnon1)C(C)(C)C + [OH] | 93.6 |
| C-H | CC(C)(C)C1(Oc2nnon2)CC(C(N)=O)CCC1C[CH]O + [H] | 94.6 |
| C-H | CC(C)(C)C1(Oc2nnon2)CC(C(N)=O)CCC1[CH]CO + [H] | 97.5 |
| C-H | CC(C)(C)C1(Oc2nnon2)[CH]C(C(N)=O)CCC1CCO + [H] | 98.5 |
| C-H | CC(C)(C)C1(Oc2nnon2)CC(C(N)=O)C[CH]C1CCO + [H] | 98.6 |
| C-H | [CH2]C(C)(C)C1(Oc2nnon2)CC(C(N)=O)CCC1CCO + [H] | 98.9 |
| C-H | CC(C)(C)C1(Oc2nnon2)CC(C(N)=O)[CH]CC1CCO + [H] | 100.3 |
| C-N | CC(C)(C)C1(Oc2nnon2)CC([C]=O)CCC1CCO + [NH2] | 100.5 |
| O-H | CC(C)(C)C1(Oc2nnon2)CC(C(N)=O)CCC1CC[O] + [H] | 104.5 |
| C-O | CC(C)(C)C1([O])CC(C(N)=O)CCC1CCO + [c]1nnon1 | 110.2 |
| N-H | CC(C)(C)C1(Oc2nnon2)CC(C([NH])=O)CCC1CCO + [H] | 113.3 |

**CN(Cc1ccccc1)N=O**

| bond | radicals formed | bond dissociation enthalpy (kcal/mol) |
| --- | --- | --- |
| N-N | C[N]Cc1ccccc1 + [N]=O | 46.8 |
| C-N | C[N]N=O + [CH2]c1ccccc1 | 57.4 |
| C-N | [CH3] + O=N[N]Cc1ccccc1 | 70.0 |
| C-H | CN([CH]c1ccccc1)N=O + [H] | 84.7 |
| C-H | [CH2]N(Cc1ccccc1)N=O + [H] | 90.3 |
| C-C | [CH2]N(C)N=O + [c]1ccccc1 | 92.3 |
| C-H | CN(Cc1[c]cccc1)N=O + [H] | 112.8 |
| C-H | CN(Cc1c[c]ccc1)N=O + [H] | 112.8 |
| C-H | CN(Cc1cc[c]cc1)N=O + [H] | 113.0 |

**C[Si](C)(C)C(=O)CC(=O)F**

| bond | radicals formed | bond dissociation enthalpy (kcal/mol) |
| --- | --- | --- |
| C-C | C[Si](C)(C)[C]=O + [CH2]C(=O)F | 69.2 |
| C-Si | C[Si](C)C + O=[C]CC(=O)F | 79.5 |
| C-C | [CH2]C(=O)[Si](C)(C)C + O=[C]F | 87.9 |
| C-Si | [CH3] + C[Si](C)C(=O)CC(=O)F | 91.1 |
| C-H | C[Si](C)(C)C(=O)[CH]C(=O)F + [H] | 92.0 |
| C-H | [CH2][Si](C)(C)C(=O)CC(=O)F + [H] | 101.4 |
| C-F | C[Si](C)(C)C(=O)C[C]=O + [F] | 120.5 |